**Bond lengths and angles, computed (gas phase, atoms numbered as in the SMILES, hydrogens last)**

CS(=O)(=O)[C@H](n1nnnc1/C=C/NC[C@H]1CCCO1)[N+](=O)[O-]:

| bond | length (Å) |
| --- | --- |
| C1-S2 | 1.756 |
| S2=O3 | 1.426 |
| S2=O4 | 1.429 |
| S2-C5 | 1.833 |
| C5-N6 | 1.412 |
| N6:N7 | 1.365 |
| N7:N8 | 1.279 |
| N8:N9 | 1.358 |
| N9:C10 | 1.321 |
| C10-C11 | 1.435 |
| C11=C12 | 1.357 |
| C12-N13 | 1.346 |
| N13-C14 | 1.442 |
| C14-C15 | 1.517 |
| C15-C16 | 1.520 |
| C16-C17 | 1.525 |
| C17-C18 | 1.526 |
| C18-O19 | 1.436 |
| C5-N20 | 1.516 |
| N20=O21 | 1.218 |
| N20-O22 | 1.217 |
| C10:N6 | 1.360 |
| O19-C15 | 1.429 |

| angle | value (degrees) |
| --- | --- |
| C1-S2-O3 | 110.2 |
| C1-S2-O4 | 108.8 |
| C1-S2-C5 | 108.5 |
| O3-S2-O4 | 121.4 |
| O3-S2-C5 | 104.3 |
| O4-S2-C5 | 102.6 |
| S2-C5-N6 | 116.6 |
| S2-C5-N20 | 109.8 |
| N6-C5-N20 | 111.0 |
| C5-N6-N7 | 123.4 |
| C5-N6-C10 | 128.1 |
| N7-N6-C10 | 108.5 |
| N6-N7-N8 | 105.8 |
| N7-N8-N9 | 111.9 |

CS(=O)(=O)[C@H](n1nnnc1/C=C/NC[C@@H]1CCCO1)[N+](=O)[O-]:

| bond | length (Å) |
| --- | --- |
| C1-S2 | 1.760 |
| S2=O3 | 1.430 |
| S2=O4 | 1.425 |
| S2-C5 | 1.852 |
| C5-N6 | 1.403 |
| N6:N7 | 1.375 |
| N7:N8 | 1.275 |
| N8:N9 | 1.357 |
| N9:C10 | 1.323 |
| C10-C11 | 1.432 |
| C11=C12 | 1.355 |
| C12-N13 | 1.349 |
| N13-C14 | 1.443 |
| C14-C15 | 1.516 |
| C15-C16 | 1.529 |
| C16-C17 | 1.528 |
| C17-C18 | 1.517 |
| C18-O19 | 1.427 |
| C5-N20 | 1.516 |
| N20=O21 | 1.209 |
| N20-O22 | 1.222 |
| C10:N6 | 1.362 |
| O19-C15 | 1.434 |

| angle | value (degrees) |
| --- | --- |
| C1-S2-O3 | 108.9 |
| C1-S2-O4 | 109.3 |
| C1-S2-C5 | 102.6 |
| O3-S2-O4 | 121.5 |
| O3-S2-C5 | 107.9 |
| O4-S2-C5 | 104.9 |
| S2-C5-N6 | 113.5 |
| S2-C5-N20 | 107.8 |
| N6-C5-N20 | 113.6 |
| C5-N6-N7 | 117.3 |
| C5-N6-C10 | 134.3 |
| N7-N6-C10 | 108.4 |
| N6-N7-N8 | 105.8 |
| N7-N8-N9 | 112.0 |

CS(=O)(=O)[C@H](n1nnnc1/C=C\NC[C@H]1CCCO1)[N+](=O)[O-]:

| bond | length (Å) |
| --- | --- |
| C1-S2 | 1.757 |
| S2=O3 | 1.426 |
| S2=O4 | 1.428 |
| S2-C5 | 1.834 |
| C5-N6 | 1.411 |
| N6:N7 | 1.365 |
| N7:N8 | 1.276 |
| N8:N9 | 1.360 |
| N9:C10 | 1.329 |
| C10-C11 | 1.424 |
| C11=C12 | 1.367 |
| C12-N13 | 1.340 |
| N13-C14 | 1.445 |
| C14-C15 | 1.523 |
| C15-C16 | 1.538 |
| C16-C17 | 1.529 |
| C17-C18 | 1.518 |
| C18-O19 | 1.425 |
| C5-N20 | 1.514 |
| N20=O21 | 1.216 |
| N20-O22 | 1.219 |
| C10:N6 | 1.362 |
| O19-C15 | 1.427 |

| angle | value (degrees) |
| --- | --- |
| C1-S2-O3 | 110.1 |
| C1-S2-O4 | 108.8 |
| C1-S2-C5 | 108.2 |
| O3-S2-O4 | 121.6 |
| O3-S2-C5 | 104.1 |
| O4-S2-C5 | 103.0 |
| S2-C5-N6 | 116.0 |
| S2-C5-N20 | 110.0 |
| N6-C5-N20 | 111.5 |
| C5-N6-N7 | 123.3 |
| C5-N6-C10 | 128.0 |
| N7-N6-C10 | 108.7 |
| N6-N7-N8 | 106.2 |
| N7-N8-N9 | 111.6 |